**Bonds broken and formed, calculated (gas phase, 298.15 K, bond dissociation enthalpies in kJ/mol, from a machine-learned potential, ±2 kJ/mol)**

NC(O)CCC(=O)O + CCl → CCCC(=O)O + NC(O)Cl
Broken: C-C in NC(O)CCC(=O)O 370, C-Cl in CCl 350
Formed: C-C in CCCC(=O)O 376, C-Cl in NC(O)Cl 353
ΔH = 720 - 729 = -9 kJ/mol